**Deprotonation enthalpies of O=CCCCCCF, calculated (isolated molecules, 298.15 K, machine-learned potential, ±1.9 kJ/mol)**

ion formed: atom, deprotonation enthalpy (kJ/mol)
O=C[CH-]CCCCF: C, 1507.2